Isomers of C4H6N4O2, computed (gas phase, 298.15 K, machine-learned potential, ±0.8 kJ/mol):

isomer: ΔH relative to the lowest isomer listed (kJ/mol)
- COc1n[nH]nc1/C=N/O: 0
- COc1n[nH]nc1/C=N\O: 6